# Geometry (calculated, isolated molecules, Å, at the energy minimum)

## N#Cc1ccc([C@@H]2CC[C@H]2c2cccs2)cc1, C15H13NS

Rotational constants (GHz): 0.827, 0.224, 0.190

30
N#Cc1ccc([C@@H]2CC[C@H]2c2cccs2)cc1
H -1.295 5.073 0.832
S -1.708 2.670 0.795
C -0.993 -0.582 0.392
H -0.721 0.075 -1.658
C 2.992 -2.108 0.833
C 4.326 -2.612 0.986
H 1.329 0.795 0.304
C -0.521 4.079 -0.972
C -1.294 0.390 -0.783
H -0.092 4.917 -1.498
C 0.393 -1.125 0.539
H -3.159 -0.367 -1.820
C -2.712 -0.234 -0.839
H -1.298 -0.097 1.324
C 0.617 -2.485 0.752
C -2.147 -1.474 -0.114
H -0.063 2.436 -2.390
N 5.404 -3.016 1.112
C 2.782 -0.744 0.615
C 1.905 -2.980 0.902
H 2.075 -4.033 1.070
H -1.781 -2.212 -0.827
H -2.774 -1.964 0.626
C -1.117 1.854 -0.606
C 1.491 -0.262 0.473
H -3.398 0.322 -0.200
H 3.629 -0.076 0.562
C -1.141 4.188 0.238
C -0.506 2.739 -1.452
H -0.223 -3.164 0.802

## C#C[C@@]1(NN)CC[C@@H](C(=O)O)[C@H](Cl)O1, C8H11ClN2O3

Rotational constants (GHz): 0.900, 0.436, 0.402

25
C#C[C@@]1(NN)CC[C@@H](C(=O)O)[C@H](Cl)O1
O -2.362 2.673 1.572
H 2.367 -1.500 -1.673
H -2.499 -0.059 0.177
H 0.959 0.491 1.622
C 0.734 -0.917 -0.684
H -0.968 -0.296 -1.769
N 1.152 -0.512 -2.967
H -1.296 -0.779 1.243
C -1.428 -0.173 0.343
O 1.249 0.410 -0.423
C 1.413 -2.516 1.355
C 1.116 -1.813 0.423
N 1.378 -1.397 -1.874
C -0.778 -0.852 -0.852
C -1.367 1.805 1.835
H -2.692 2.975 2.429
C -0.795 1.206 0.578
H 1.307 -1.036 -3.815
H -1.154 -1.866 -0.976
H -0.999 1.860 -0.268
O -1.025 1.518 2.952
C 0.708 1.033 0.709
H 1.678 -3.142 2.171
H 1.794 0.272 -2.936
Cl 1.505 2.616 0.829

## C#C[C@@]1(NN)CC[C@H](C(=O)O)[C@@H](Cl)O1, C8H11ClN2O3

Rotational constants (GHz): 0.733, 0.656, 0.448

25
C#C[C@@]1(NN)CC[C@H](C(=O)O)[C@@H](Cl)O1
C -1.681 -0.820 1.133
H -1.674 -1.517 2.855
C 3.128 -0.010 -2.030
H 4.024 -0.056 -2.599
C 0.892 0.107 -0.565
H 1.538 1.757 0.629
N 0.948 -0.839 0.544
Cl -1.830 1.690 -2.050
H 1.778 -2.259 -0.613
H 1.683 -0.560 1.181
H -1.045 2.509 0.826
O -1.878 -1.900 0.634
C -1.646 0.490 0.370
H 0.610 2.198 -0.796
O -1.602 -0.638 2.461
H 0.258 -2.567 -0.075
C -1.446 0.182 -1.103
H -2.649 0.907 0.483
C -0.612 1.513 0.873
C 2.099 0.057 -1.407
C 0.669 1.491 0.028
H -2.153 -0.553 -1.467
H -0.391 1.299 1.914
O -0.182 -0.286 -1.419
N 1.162 -2.195 0.194

## C[S@@](=O)CC(=O)/N=C/CC(=O)O, C6H9NO4S

Rotational constants (GHz): 1.441, 0.496, 0.405

21
C[S@@](=O)CC(=O)/N=C/CC(=O)O
C 0.881 -2.258 -2.171
S -1.837 1.306 0.145
H -0.397 -0.828 -1.751
C 1.223 -0.913 -0.033
H 1.286 -3.019 -0.232
H -1.215 3.478 -0.432
H -1.855 -0.479 1.697
O 1.264 -3.068 -2.967
O -0.165 -1.473 -2.441
H 2.635 -2.178 -1.004
H 1.542 0.050 -0.434
O 0.976 1.017 2.100
H -1.596 1.098 2.512
O -1.063 0.699 -0.974
C -1.313 0.462 1.676
C 1.565 -2.136 -0.806
H -1.561 3.355 1.314
C 0.179 0.234 1.640
H -0.004 2.746 0.668
C -1.063 2.886 0.467
N 0.519 -0.980 1.026

## O/N=C/[C@@H]1CCc2nnoc2[C@@H]1[C@@](O)(F)c1ncc(Cl)[nH]1, C11H11ClFN5O3

Rotational constants (GHz): 0.471, 0.195, 0.153

32
O/N=C/[C@@H]1CCc2nnoc2[C@@H]1[C@@](O)(F)c1ncc(Cl)[nH]1
N -0.982 2.771 1.953
C -0.218 0.959 0.983
O -2.908 0.234 -3.345
Cl 5.523 0.662 1.424
N -2.547 -0.632 -2.304
H -3.290 -0.365 -3.989
F 0.852 0.623 -1.555
C -1.352 1.554 1.419
H -1.553 -1.811 -0.404
H 0.148 -1.120 1.113
O 0.654 -1.630 -1.496
H -1.764 1.071 -1.470
C -1.547 -0.754 -0.148
C -1.948 0.004 -1.380
O 0.820 1.754 1.235
N 0.247 2.946 1.879
C -2.717 0.976 1.332
C 4.374 -1.369 -0.122
N 3.053 0.290 0.447
H -2.247 -1.059 1.867
C 4.332 -0.185 0.556
C -0.125 -0.389 0.346
H 5.209 -2.032 -0.253
C -2.568 -0.509 0.979
N 3.132 -1.626 -0.649
H 1.502 -2.050 -1.715
C 2.370 -0.618 -0.289
H 2.686 1.149 0.827
H -3.245 1.096 2.277
H -3.529 -0.917 0.669
H -3.300 1.496 0.570
C 0.940 -0.521 -0.756

## O/N=C/[C@@H]1CCc2nnoc2[C@@H]1[C@](O)(F)c1ncc(Cl)[nH]1, C11H11ClFN5O3

Rotational constants (GHz): 0.500, 0.186, 0.166

32
O/N=C/[C@@H]1CCc2nnoc2[C@@H]1[C@](O)(F)c1ncc(Cl)[nH]1
C -1.397 2.121 1.812
C 3.957 -1.374 -0.879
H -1.912 0.545 3.203
C 1.822 -1.290 -0.960
C 0.370 -1.220 -0.604
H 1.014 -0.360 1.184
H -2.440 2.206 1.499
O 0.912 1.665 -0.940
H -3.304 -0.549 1.430
C 3.607 -1.445 -2.199
H -1.228 -0.734 -1.520
N 0.645 3.089 -0.993
H 4.944 -1.383 -0.455
F -0.003 -2.458 -0.067
C -1.139 0.756 2.465
Cl 4.543 -1.560 -3.614
C 0.181 1.212 0.072
H -3.978 -0.332 -1.762
C -2.439 -0.454 0.776
C -1.092 -0.390 1.428
O -3.977 -0.412 -0.805
N -0.161 3.367 -0.075
O -0.320 -1.002 -1.762
N 2.821 -1.272 -0.111
H -1.210 2.923 2.525
H -0.962 -1.329 1.969
C 0.151 -0.205 0.529
N -2.621 -0.363 -0.478
H -0.184 0.778 2.992
H 1.651 -1.374 -3.056
C -0.493 2.239 0.637
N 2.242 -1.395 -2.243